**Electron affinities of radicals, computed (isolated molecules, 298.15 K, ±0.02 eV)**

| radical | anion | electron affinity (eV) |
| --- | --- | --- |
| CN(C)C1CCC([NH])C1 | CN(C)C1CCC([NH-])C1 | 0.926 |
| CN(C)C1CCC([O])C1 | CN(C)C1CCC([O-])C1 | 1.978 |